## Conformers, calculated (gas phase, atoms numbered as in the SMILES, hydrogens last, machine-learned potential, ±0.1 kcal/mol)

### COC(=O)COCS(C)(=O)=O

conformer,shape,ΔE (kcal/mol)
1,C1-O2-C3-O4 2°; O2-C3-C5-O6 171°; C3-C5-O6-C7 -105°; C5-O6-C7-S8 71°; O6-C7-S8-C9 58°,0.00
2,C1-O2-C3-O4 1°; O2-C3-C5-O6 -172°; C3-C5-O6-C7 -72°; C5-O6-C7-S8 -86°; O6-C7-S8-C9 -60°,0.24
3,C1-O2-C3-O4 0°; O2-C3-C5-O6 -14°; C3-C5-O6-C7 81°; C5-O6-C7-S8 86°; O6-C7-S8-C9 60°,1.75
4,C1-O2-C3-O4 6°; O2-C3-C5-O6 14°; C3-C5-O6-C7 104°; C5-O6-C7-S8 -78°; O6-C7-S8-C9 -60°,1.83
5,C1-O2-C3-O4 0°; O2-C3-C5-O6 174°; C3-C5-O6-C7 177°; C5-O6-C7-S8 -86°; O6-C7-S8-C9 -58°,2.22

### NC(=O)[C@@H](F)[P@](CCc1cc2c(nn1)CCCC2)c1cccs1

conformer,shape,ΔE (kcal/mol)
1,H24-N1-C2-O3 170°; N1-C2-C4-F5 -5°; C2-C4-P6-C7 -76°; C4-P6-C7-C8 121°; P6-C7-C8-C9 -61°,0.00
2,H24-N1-C2-O3 175°; N1-C2-C4-F5 -16°; C2-C4-P6-C7 54°; C4-P6-C7-C8 69°; P6-C7-C8-C9 -174°,1.04
3,H24-N1-C2-O3 -176°; N1-C2-C4-F5 1°; C2-C4-P6-C7 -73°; C4-P6-C7-C8 84°; P6-C7-C8-C9 63°,1.71
4,H24-N1-C2-O3 7°; N1-C2-C4-F5 -16°; C2-C4-P6-C7 62°; C4-P6-C7-C8 74°; P6-C7-C8-C9 59°,2.28
5,H24-N1-C2-O3 1°; N1-C2-C4-F5 -6°; C2-C4-P6-C7 -69°; C4-P6-C7-C8 -173°; P6-C7-C8-C9 -179°,3.42

### CNC(=O)OCC(C)C

conformer,shape,ΔE (kcal/mol)
1,C1-N2-C3-O4 -8°; N2-C3-O5-C6 180°; C3-O5-C6-C7 84°; O5-C6-C7-C8 58°,0.00
2,C1-N2-C3-O4 -8°; N2-C3-O5-C6 178°; C3-O5-C6-C7 178°; O5-C6-C7-C8 175°,0.25
3,C1-N2-C3-O4 -9°; N2-C3-O5-C6 175°; C3-O5-C6-C7 -106°; O5-C6-C7-C8 -174°,0.36
4,C1-N2-C3-O4 -8°; N2-C3-O5-C6 178°; C3-O5-C6-C7 180°; O5-C6-C7-C8 -62°,0.58
5,C1-N2-C3-O4 7°; N2-C3-O5-C6 180°; C3-O5-C6-C7 -105°; O5-C6-C7-C8 -61°,0.66

### C=C/C=C/C(=O)C#CC

conformer,shape,ΔE (kcal/mol)
1,C1-C2-C3-C4 -180°; C3-C4-C5-O6 180°,0.00
2,C1-C2-C3-C4 180°; C3-C4-C5-O6 0°,1.09
3,C1-C2-C3-C4 28°; C3-C4-C5-O6 179°,3.04
4,C1-C2-C3-C4 28°; C3-C4-C5-O6 180°,3.04
5,C1-C2-C3-C4 31°; C3-C4-C5-O6 3°,4.19

### C=C/C=C\C(=O)C#CC

conformer,shape,ΔE (kcal/mol)
1,C1-C2-C3-C4 -180°; C3-C4-C5-O6 0°,0.00
2,C1-C2-C3-C4 -180°; C3-C4-C5-O6 180°,1.24
3,C1-C2-C3-C4 2°; C3-C4-C5-O6 -2°,5.52
4,C1-C2-C3-C4 -43°; C3-C4-C5-O6 149°,5.64

### Nc1ccc2ccc(CCC[C@@H]3CNC[C@@H]4CC[C@H]34)nc2c1

conformer,shape,ΔE (kcal/mol)
1,H23-N1-C2-C3 29°; C7-C8-C9-C10 106°; C8-C9-C10-C11 -64°; C9-C10-C11-C12 -177°; C10-C11-C12-C13 -61°,0.00
2,H23-N1-C2-C3 30°; C7-C8-C9-C10 88°; C8-C9-C10-C11 174°; C9-C10-C11-C12 60°; C10-C11-C12-C13 -179°,0.12
3,H23-N1-C2-C3 -30°; C7-C8-C9-C10 71°; C8-C9-C10-C11 61°; C9-C10-C11-C12 -177°; C10-C11-C12-C13 -64°,0.35
4,H23-N1-C2-C3 29°; C7-C8-C9-C10 80°; C8-C9-C10-C11 57°; C9-C10-C11-C12 -91°; C10-C11-C12-C13 -78°,0.55
5,H23-N1-C2-C3 31°; C7-C8-C9-C10 25°; C8-C9-C10-C11 178°; C9-C10-C11-C12 -62°; C10-C11-C12-C13 -56°,2.11